**Bond dissociation enthalpy by substituent, computed (gas phase, 298.15 K, ±0.5 kcal/mol)**

| substituent | molecule | product | bond dissociation enthalpy (kcal/mol) |
| --- | --- | --- | --- |
| chloro | NCCC(=O)Nc1cccc(Cl)c1 | NCCC(=O)Nc1[c]ccc(Cl)c1 + [H] | 113.8 |
| mercapto | NCCC(=O)Nc1cccc(S)c1 | NCCC(=O)Nc1[c]ccc(S)c1 + [H] | 113.9 |
| amino | NCCC(=O)Nc1cccc(N)c1 | NCCC(=O)Nc1[c]ccc(N)c1 + [H] | 114.2 |
| H | NCCC(=O)Nc1ccccc1 | NCCC(=O)Nc1[c]cccc1 + [H] | 113.1 |
| cyano | N#Cc1cccc(NC(=O)CCN)c1 | N#Cc1cc[c]c(NC(=O)CCN)c1 + [H] | 113.4 |
| isopropyl | CC(C)c1cccc(NC(=O)CCN)c1 | CC(C)c1cc[c]c(NC(=O)CCN)c1 + [H] | 113.4 |
| methylsulfonyl | CS(=O)(=O)c1cccc(NC(=O)CCN)c1 | CS(=O)(=O)c1cc[c]c(NC(=O)CCN)c1 + [H] | 113.4 |
| methoxy | COc1cccc(NC(=O)CCN)c1 | COc1cc[c]c(NC(=O)CCN)c1 + [H] | 113.3 |
| formyl | NCCC(=O)Nc1cccc(C=O)c1 | NCCC(=O)Nc1[c]ccc(C=O)c1 + [H] | 112.8 |
| acetyl | CC(=O)c1cccc(NC(=O)CCN)c1 | CC(=O)c1cc[c]c(NC(=O)CCN)c1 + [H] | 113.4 |
| hydroxymethyl | NCCC(=O)Nc1cccc(CO)c1 | NCCC(=O)Nc1[c]ccc(CO)c1 + [H] | 113.4 |
| dimethylamino | CN(C)c1cccc(NC(=O)CCN)c1 | CN(C)c1cc[c]c(NC(=O)CCN)c1 + [H] | 114.3 |

| substituent | molecule | product | bond dissociation enthalpy (kcal/mol) |
| --- | --- | --- | --- |
| formyl | CCc1cccc(NCC=O)c1 | CCc1cccc([N]CC=O)c1 + [H] | 90.5 |
| methylsulfonyl | CCc1cccc(NCS(C)(=O)=O)c1 | CCc1cccc([N]CS(C)(=O)=O)c1 + [H] | 88.8 |
| carboxy | CCc1cccc(NCC(=O)O)c1 | CCc1cccc([N]CC(=O)O)c1 + [H] | 87.5 |
| amino | CCc1cccc(NCN)c1 | CCc1cccc([N]CN)c1 + [H] | 88.6 |
| benzyl | CCc1cccc(NCCc2ccccc2)c1 | CCc1cccc([N]CCc2ccccc2)c1 + [H] | 88.5 |
| methoxy | CCc1cccc(NCOC)c1 | CCc1cccc([N]COC)c1 + [H] | 90.0 |
| nitro | CCc1cccc(NC[N+](=O)[O-])c1 | CCc1cccc([N]C[N+](=O)[O-])c1 + [H] | 93.2 |
| ethynyl | C#CCNc1cccc(CC)c1 | C#CC[N]c1cccc(CC)c1 + [H] | 89.0 |
| ethyl | CCCNc1cccc(CC)c1 | CCC[N]c1cccc(CC)c1 + [H] | 87.8 |
| chloro | CCc1cccc(NCCl)c1 | CCc1cccc([N]CCl)c1 + [H] | 91.9 |
| cyclopropyl | CCc1cccc(NCC2CC2)c1 | CCc1cccc([N]CC2CC2)c1 + [H] | 88.4 |
| acetoxy | CCc1cccc(NCOC(C)=O)c1 | CCc1cccc([N]COC(C)=O)c1 + [H] | 92.5 |

| substituent | molecule | product | bond dissociation enthalpy (kcal/mol) |
| --- | --- | --- | --- |
| cyano | C#Cc1ccc(C#N)cc1 ((4-cyanophenyl)acetylene) | C#Cc1[c]cc(C#N)cc1 + [H] | 114.7 |
| trifluoromethyl | C#Cc1ccc(C(F)(F)F)cc1 ((4-(trifluoromethyl)phenyl)acetylene) | C#Cc1[c]cc(C(F)(F)F)cc1 + [H] | 114.6 |
| mercapto | C#Cc1ccc(S)cc1 | C#Cc1[c]cc(S)cc1 + [H] | 113.9 |
| bromo | C#Cc1ccc(Br)cc1 | C#Cc1[c]cc(Br)cc1 + [H] | 114.1 |
| formyl | C#Cc1ccc(C=O)cc1 | C#Cc1[c]cc(C=O)cc1 + [H] | 114.2 |
| chloro | C#Cc1ccc(Cl)cc1 ((4-chlorophenyl)acetylene) | C#Cc1[c]cc(Cl)cc1 + [H] | 114.2 |
| tert-butyl | C#Cc1ccc(C(C)(C)C)cc1 | C#Cc1[c]cc(C(C)(C)C)cc1 + [H] | 113.6 |
| methylsulfonyl | C#Cc1ccc(S(C)(=O)=O)cc1 | C#Cc1[c]cc(S(C)(=O)=O)cc1 + [H] | 114.5 |
| nitro | C#Cc1ccc([N+](=O)[O-])cc1 ((4-nitrophenyl)acetylene) | C#Cc1[c]cc([N+](=O)[O-])cc1 + [H] | 114.8 |
| methoxy | C#Cc1ccc(OC)cc1 ((4-methoxyphenyl)acetylene) | C#Cc1[c]cc(OC)cc1 + [H] | 113.7 |
| H | C#Cc1ccccc1 (ethynylbenzene) | C#Cc1[c]cccc1 + [H] | 113.9 |
| hydroxy | C#Cc1ccc(O)cc1 | C#Cc1[c]cc(O)cc1 + [H] | 114.0 |